Calculated bond strengths (gas phase, 298.15 K, ±0.5 kcal/mol)

NC(=O)c1nccc(O)n1

bond	radicals formed	bond dissociation enthalpy (kcal/mol)
C-O	NC(=O)c1n[c]ccn1 + hydroxyl radical ([OH])	117.1
C-H	NC(=O)c1nc[c]c(O)n1 + hydrogen atom ([H])	116.4
N-H	[NH]C(=O)c1nccc(O)n1 + hydrogen atom ([H])	115.8
C-H	NC(=O)c1n[c]cc(O)n1 + hydrogen atom ([H])	108.7
O-H	NC(=O)c1nccc([O])n1 + hydrogen atom ([H])	105.0
C-N	amino radical ([NH2]) + O=[C]c1nccc(O)n1	103.0
C-C	N[C]=O + Oc1ccn[c]n1	97.2

COc1cnccc1C(C)(C)C

bond	radicals formed	bond dissociation enthalpy (kcal/mol)
C-H	COc1cnc[c]c1C(C)(C)C + hydrogen atom ([H])	111.1
C-H	COc1cn[c]cc1C(C)(C)C + hydrogen atom ([H])	108.0
C-H	COc1[c]nccc1C(C)(C)C + hydrogen atom ([H])	104.9
C-H	[CH2]C(C)(C)c1ccncc1OC + hydrogen atom ([H])	102.1
C-O	methoxy radical (C[O]) + CC(C)(C)c1[c]cncc1	98.7
C-H	[CH2]Oc1cnccc1C(C)(C)C + hydrogen atom ([H])	97.5
C-C	COc1[c]ccnc1 + tert-butyl radical (C[C](C)C)	97.1
C-C	COc1cnccc1[C](C)C + methyl radical ([CH3])	77.1
C-O	methyl radical ([CH3]) + CC(C)(C)c1ccncc1[O]	62.7